Effects of one substituent (calculated, gas phase, 298.15 K, from a machine-learned potential, ±0.5 kcal/mol):

Bond dissociation enthalpy:

substituent: molecule; product; bond dissociation enthalpy (kcal/mol)
methylthio: CSCC(=O)C(O)CCl; [CH2]SC + O=[C]C(O)CCl; 79.5
hydroxy: O=C(CO)C(O)CCl; O=[C]C(O)CCl + [CH2]O; 83.6
chloromethyl: O=C(CCCl)C(O)CCl; O=[C]C(O)CCl + [CH2]CCl; 85.8
H: CC(=O)C(O)CCl; [CH3] + O=[C]C(O)CCl; 87.5
methoxymethyl: COCCC(=O)C(O)CCl; [CH2]COC + O=[C]C(O)CCl; 88.2

Hydration of the carbonyl group with O:

substituent: molecule; product; reaction enthalpy (kcal/mol)
bromo: O=C1CCC(Br)CC1; OC1(O)CCC(Br)CC1; -7.7
ethynyl: C#CC1CCC(=O)CC1; C#CC1CCC(O)(O)CC1; -7.3
tert-butyl: CC(C)(C)C1CCC(=O)CC1; CC(C)(C)C1CCC(O)(O)CC1; -7.2
hydroxy: O=C1CCC(O)CC1; OC1CCC(O)(O)CC1; -7.2
amino: NC1CCC(=O)CC1; NC1CCC(O)(O)CC1; -7.0

Proton affinity:

substituent: molecule; product; proton affinity (kcal/mol)
cyanomethyl: N#CCCC(=S)OCB(O)O; N#CCCC(=[SH+])OCB(O)O; 198.8
bromo: OB(O)COC(=S)CBr; OB(O)COC(=[SH+])CBr; 199.9
H: CC(=S)OCB(O)O; CC(=[SH+])OCB(O)O; 205.5
dimethylphosphino: CP(C)CC(=S)OCB(O)O; CP(C)CC(=[SH+])OCB(O)O; 208.4
trimethylsilyl: C[Si](C)(C)CC(=S)OCB(O)O; C[Si](C)(C)CC(=[SH+])OCB(O)O; 212.1